Conformers (calculated, gas phase, atoms numbered as in the SMILES, hydrogens last, ±0.1 kcal/mol)

**C/C=C/CCl**

| conformer | shape | relative energy (kcal/mol) |
| --- | --- | --- |
| 1 | C2-C3-C4-Cl5 119° | 0.00 |
| 2 | C2-C3-C4-Cl5 0° | 0.88 |

12
C/C=C/CCl conformer 1, 0.00 kcal/mol
C 0.617 1.284 -1.371
C 0.118 0.059 -0.678
C -0.188 -0.004 0.617
C -0.700 -1.238 1.266
Cl 0.422 -1.798 2.556
H -0.066 1.587 -2.166
H 1.586 1.099 -1.836
H 0.722 2.114 -0.675
H -0.001 -0.835 -1.283
H -0.066 0.867 1.251
H -0.791 -2.054 0.555
H -1.653 -1.080 1.763

12
C/C=C/CCl conformer 2, 0.88 kcal/mol
C 1.491 -0.447 1.207
C 0.661 -0.093 0.015
C -0.658 0.076 0.053
C -1.553 0.432 -1.090
Cl -0.706 0.641 -2.643
H 2.248 0.315 1.392
H 2.018 -1.388 1.047
H 0.878 -0.546 2.102
H 1.176 0.033 -0.929
H -1.185 -0.048 0.994
H -2.072 1.368 -0.897
H -2.299 -0.343 -1.251

**C/C=C/COC(C)=O**

| conformer | shape | relative energy (kcal/mol) |
| --- | --- | --- |
| 1 | C2-C3-C4-O5 114°; C3-C4-O5-C6 79°; C4-O5-C6-C7 -179° | 0.00 |
| 2 | C2-C3-C4-O5 116°; C3-C4-O5-C6 -85°; C4-O5-C6-C7 176° | 0.16 |
| 3 | C2-C3-C4-O5 -122°; C3-C4-O5-C6 -179°; C4-O5-C6-C7 180° | 0.20 |
| 4 | C2-C3-C4-O5 122°; C3-C4-O5-C6 176°; C4-O5-C6-C7 -180° | 0.44 |
| 5 | C2-C3-C4-O5 0°; C3-C4-O5-C6 180°; C4-O5-C6-C7 -180° | 0.68 |

18
C/C=C/COC(C)=O conformer 1, 0.00 kcal/mol
C -2.424 -1.699 -1.438
C -1.877 -0.402 -0.936
C -0.579 -0.119 -0.829
C -0.078 1.200 -0.351
O 0.621 1.083 0.909
C 1.887 0.640 0.822
C 2.513 0.529 2.180
O 2.427 0.361 -0.219
H -1.623 -2.400 -1.664
H -3.014 -1.548 -2.342
H -3.084 -2.154 -0.698
H -2.599 0.357 -0.649
H 0.169 -0.853 -1.107
H 0.600 1.651 -1.073
H -0.903 1.876 -0.143
H 2.064 -0.311 2.707
H 3.579 0.362 2.072
H 2.320 1.427 2.760

18
C/C=C/COC(C)=O conformer 2, 0.16 kcal/mol
C 2.199 1.926 -1.090
C 1.212 0.809 -1.178
C -0.081 0.919 -0.876
C -1.041 -0.216 -0.994
O -1.575 -0.579 0.298
C -0.822 -1.438 1.013
C -1.419 -1.670 2.368
O 0.196 -1.937 0.607
H 3.021 1.664 -0.423
H 1.731 2.837 -0.721
H 2.636 2.135 -2.067
H 1.584 -0.156 -1.505
H -0.480 1.865 -0.523
H -0.563 -1.084 -1.440
H -1.919 0.061 -1.572
H -2.497 -1.784 2.295
H -0.967 -2.549 2.814
H -1.215 -0.803 2.994

18
C/C=C/COC(C)=O conformer 3, 0.20 kcal/mol
C -1.072 -0.241 -3.341
C -0.570 0.416 -2.097
C -0.870 0.025 -0.859
C -0.371 0.723 0.356
O 0.357 -0.243 1.142
C 0.858 0.233 2.296
C 1.585 -0.842 3.048
O 0.728 1.375 2.655
H -1.705 -1.095 -3.107
H -1.649 0.460 -3.946
H -0.242 -0.586 -3.957
H 0.084 1.273 -2.224
H -1.515 -0.832 -0.700
H -1.182 1.116 0.968
H 0.290 1.549 0.099
H 2.390 -1.239 2.433
H 0.902 -1.661 3.265
H 1.983 -0.433 3.969

18
C/C=C/COC(C)=O conformer 4, 0.44 kcal/mol
C -0.569 -3.486 -0.031
C -0.118 -2.154 -0.535
C 0.319 -1.161 0.238
C 0.799 0.138 -0.303
O -0.016 1.181 0.272
C 0.352 2.428 -0.069
C -0.532 3.464 0.562
O 1.279 2.670 -0.799
H -0.511 -3.534 1.055
H -1.598 -3.685 -0.330
H 0.044 -4.287 -0.444
H -0.149 -1.998 -1.609
H 0.355 -1.286 1.315
H 0.717 0.175 -1.388
H 1.837 0.336 -0.036
H -1.048 4.005 -0.228
H 0.094 4.175 1.096
H -1.254 3.018 1.236

**C/C=C\COC(C)=O**

| conformer | shape | relative energy (kcal/mol) |
| --- | --- | --- |
| 1 | C2-C3-C4-O5 116°; C3-C4-O5-C6 -85°; C4-O5-C6-C7 175° | 0.00 |
| 2 | C2-C3-C4-O5 -109°; C3-C4-O5-C6 -78°; C4-O5-C6-C7 -180° | 0.62 |
| 3 | C2-C3-C4-O5 125°; C3-C4-O5-C6 179°; C4-O5-C6-C7 180° | 0.66 |
| 4 | C2-C3-C4-O5 128°; C3-C4-O5-C6 178°; C4-O5-C6-C7 179° | 0.68 |
| 5 | C2-C3-C4-O5 -2°; C3-C4-O5-C6 179°; C4-O5-C6-C7 179° | 3.38 |

18
C/C=C\COC(C)=O conformer 1, 0.00 kcal/mol
C 0.428 1.604 1.944
C -0.918 1.060 1.592
C -1.365 0.717 0.381
C -0.604 0.827 -0.899
O -0.382 -0.481 -1.472
C 0.703 -1.133 -1.014
C 0.778 -2.516 -1.588
O 1.494 -0.658 -0.239
H 1.122 1.571 1.110
H 0.344 2.633 2.299
H 0.861 1.020 2.756
H -1.604 0.931 2.422
H -2.368 0.319 0.290
H 0.351 1.327 -0.774
H -1.190 1.347 -1.653
H 0.547 -2.502 -2.650
H 1.767 -2.926 -1.414
H 0.036 -3.140 -1.093

18
C/C=C\COC(C)=O conformer 2, 0.62 kcal/mol
C -0.428 -2.717 -1.182
C -0.892 -2.050 0.073
C -0.986 -0.739 0.316
C -0.650 0.351 -0.647
O 0.565 1.038 -0.264
C 0.429 1.932 0.731
C 1.741 2.586 1.047
O -0.618 2.168 1.278
H 0.377 -3.417 -0.958
H -1.237 -3.298 -1.628
H -0.064 -2.015 -1.927
H -1.186 -2.720 0.873
H -1.335 -0.410 1.285
H -0.445 -0.023 -1.643
H -1.455 1.083 -0.690
H 2.065 3.175 0.191
H 1.623 3.227 1.913
H 2.497 1.828 1.233

18
C/C=C\COC(C)=O conformer 3, 0.66 kcal/mol
C -1.679 2.425 0.553
C -2.129 1.205 -0.187
C -1.365 0.248 -0.719
C 0.122 0.202 -0.707
O 0.505 -1.055 -0.112
C 1.832 -1.262 -0.046
C 2.139 -2.587 0.585
O 2.647 -0.470 -0.446
H -2.168 2.476 1.526
H -0.605 2.452 0.712
H -1.961 3.327 0.009
H -3.201 1.100 -0.303
H -1.848 -0.580 -1.224
H 0.572 1.012 -0.140
H 0.530 0.239 -1.718
H 1.713 -2.623 1.585
H 3.213 -2.725 0.630
H 1.682 -3.384 0.003

18
C/C=C\COC(C)=O conformer 4, 0.68 kcal/mol
C -0.760 -2.923 0.103
C -1.569 -1.826 -0.514
C -1.424 -0.511 -0.336
C -0.425 0.151 0.547
O 0.273 1.127 -0.255
C 1.189 1.848 0.416
C 1.883 2.820 -0.490
O 1.416 1.703 1.590
H 0.082 -2.554 0.682
H -1.382 -3.529 0.764
H -0.377 -3.589 -0.670
H -2.367 -2.149 -1.172
H -2.096 0.161 -0.856
H -0.907 0.674 1.374
H 0.298 -0.540 0.970
H 2.550 2.273 -1.154
H 1.159 3.346 -1.106
H 2.458 3.519 0.107

**C/C=C/CS**

| conformer | shape | relative energy (kcal/mol) |
| --- | --- | --- |
| 1 | C2-C3-C4-S5 118°; C3-C4-S5-H13 -58° | 0.00 |
| 2 | C2-C3-C4-S5 -114°; C3-C4-S5-H13 -164° | 1.04 |
| 3 | C2-C3-C4-S5 -114°; C3-C4-S5-H13 -62° | 1.05 |
| 4 | C2-C3-C4-S5 2°; C3-C4-S5-H13 65° | 1.25 |
| 5 | C2-C3-C4-S5 0°; C3-C4-S5-H13 179° | 2.05 |

13
C/C=C/CS conformer 1, 0.00 kcal/mol
C 0.478 -1.328 -1.618
C 0.231 -0.783 -0.248
C -0.493 0.307 0.010
C -0.715 0.840 1.384
S -0.027 2.512 1.607
H 1.544 -1.352 -1.842
H -0.018 -0.723 -2.374
H 0.111 -2.352 -1.703
H 0.677 -1.318 0.584
H -0.939 0.867 -0.805
H -1.777 0.966 1.593
H -0.301 0.171 2.136
H 1.229 2.193 1.277

13
C/C=C/CS conformer 2, 1.04 kcal/mol
C -1.413 -1.754 0.348
C -0.706 -0.599 -0.284
C 0.086 0.249 0.371
C 0.789 1.393 -0.278
S 2.588 1.075 -0.216
H -1.165 -1.832 1.405
H -1.138 -2.690 -0.139
H -2.494 -1.651 0.255
H -0.857 -0.450 -1.349
H 0.261 0.112 1.433
H 0.595 2.321 0.257
H 0.472 1.502 -1.313
H 2.983 2.323 -0.490

13
C/C=C/CS conformer 3, 1.05 kcal/mol
C 0.769 1.900 -0.789
C 0.564 0.428 -0.633
C -0.048 -0.146 0.403
C -0.252 -1.616 0.539
S -2.009 -2.107 0.478
H 0.362 2.445 0.061
H 0.283 2.264 -1.695
H 1.829 2.139 -0.876
H 0.940 -0.207 -1.430
H -0.438 0.475 1.204
H 0.176 -1.999 1.463
H 0.212 -2.146 -0.292
H -2.388 -1.431 1.568

13
C/C=C/CS conformer 4, 1.25 kcal/mol
C 1.800 -1.131 -0.116
C 0.400 -0.606 -0.126
C 0.089 0.685 -0.041
C -1.288 1.280 -0.044
S -2.680 0.125 -0.121
H 1.948 -1.829 0.709
H 2.526 -0.326 -0.016
H 2.017 -1.677 -1.035
H -0.401 -1.330 -0.219
H 0.891 1.414 0.043
H -1.417 1.928 0.822
H -1.418 1.916 -0.922
H -2.467 -0.449 1.068